# Conformers, calculated (isolated molecules, atoms numbered as in the SMILES, hydrogens last, machine-learned potential, ±0.4 kJ/mol)

## CS[C@H](O)Cc1cc(NN)ccc1CCN(C)C

| conformer | shape | relative energy (kJ/mol) |
| --- | --- | --- |
| 1 | C1-S2-C3-O4 -60°; S2-C3-O4-H23 -52°; S2-C3-C5-C6 -166°; C3-C5-C6-C7 -91°; C7-C8-N9-N10 27° | 0.0 |
| 2 | C1-S2-C3-O4 -62°; S2-C3-O4-H23 -53°; S2-C3-C5-C6 -78°; C3-C5-C6-C7 9°; C7-C8-N9-N10 157° | 0.9 |
| 3 | C1-S2-C3-O4 67°; S2-C3-O4-H23 55°; S2-C3-C5-C6 -159°; C3-C5-C6-C7 -96°; C7-C8-N9-N10 -25° | 1.3 |
| 4 | C1-S2-C3-O4 69°; S2-C3-O4-H23 46°; S2-C3-C5-C6 -53°; C3-C5-C6-C7 -45°; C7-C8-N9-N10 157° | 2.5 |
| 5 | C1-S2-C3-O4 54°; S2-C3-O4-H23 50°; S2-C3-C5-C6 -75°; C3-C5-C6-C7 -79°; C7-C8-N9-N10 157° | 7.6 |

## CS[C@H](O)Nc1ccnnn1

| conformer | shape | relative energy (kJ/mol) |
| --- | --- | --- |
| 1 | C1-S2-C3-O4 49°; S2-C3-O4-H16 176°; S2-C3-N5-C6 -174°; C3-N5-C6-C7 169°; hydrogen bond O4-H···N11 2.05 Å | 0.0 |
| 2 | C1-S2-C3-O4 -53°; S2-C3-O4-H16 168°; S2-C3-N5-C6 -176°; C3-N5-C6-C7 -174°; hydrogen bond O4-H···N11 2.29 Å | 1.0 |
| 3 | C1-S2-C3-O4 -168°; S2-C3-O4-H16 169°; S2-C3-N5-C6 -179°; C3-N5-C6-C7 -174°; hydrogen bond O4-H···N11 2.25 Å | 3.2 |
| 4 | C1-S2-C3-O4 -60°; S2-C3-O4-H16 -62°; S2-C3-N5-C6 -163°; C3-N5-C6-C7 -15° | 3.3 |

## CS[C@H](O)c1n[nH]c(C(=O)Cc2nsc(O)c2F)n1

| conformer | shape | relative energy (kJ/mol) |
| --- | --- | --- |
| 1 | C1-S2-C3-O4 166°; S2-C3-O4-H24 -74°; S2-C3-C5-N6 -106°; N7-C8-C9-O10 -16°; C8-C9-C11-C12 -53° | 0.0 |
| 2 | C1-S2-C3-O4 63°; S2-C3-O4-H24 -98°; S2-C3-C5-N6 -82°; N7-C8-C9-O10 -5°; C8-C9-C11-C12 -57°; hydrogen bond O4-H···N19 2.17 Å | 0.8 |
| 3 | C1-S2-C3-O4 -63°; S2-C3-O4-H24 -69°; S2-C3-C5-N6 -96°; N7-C8-C9-O10 0°; C8-C9-C11-C12 178° | 1.9 |
| 4 | C1-S2-C3-O4 -63°; S2-C3-O4-H24 -72°; S2-C3-C5-N6 95°; N7-C8-C9-O10 0°; C8-C9-C11-C12 178° | 3.7 |
| 5 | C1-S2-C3-O4 57°; S2-C3-O4-H24 -94°; S2-C3-C5-N6 -86°; N7-C8-C9-O10 0°; C8-C9-C11-C12 -175°; hydrogen bond O4-H···N19 2.24 Å | 6.6 |

## CS[C@H](OB(O)n1cccc1)Sc1cnoc1

| conformer | shape | relative energy (kJ/mol) |
| --- | --- | --- |
| 1 | C1-S2-C3-O4 50°; S2-C3-O4-B5 62°; C3-O4-B5-O6 -19°; O4-B5-O6-H22 -10°; O4-B5-N7-C8 172° | 0.0 |
| 2 | C1-S2-C3-O4 -54°; S2-C3-O4-B5 175°; C3-O4-B5-O6 14°; O4-B5-O6-H22 12°; O4-B5-N7-C8 1° | 3.9 |
| 3 | C1-S2-C3-O4 -170°; S2-C3-O4-B5 171°; C3-O4-B5-O6 13°; O4-B5-O6-H22 14°; O4-B5-N7-C8 -177° | 6.5 |
| 4 | C1-S2-C3-O4 -59°; S2-C3-O4-B5 -176°; C3-O4-B5-O6 141°; O4-B5-O6-H22 -9°; O4-B5-N7-C8 -24° | 14.6 |
| 5 | C1-S2-C3-O4 52°; S2-C3-O4-B5 90°; C3-O4-B5-O6 -146°; O4-B5-O6-H22 -168°; O4-B5-N7-C8 32° | 19.3 |

## CS[C@H](O/C=C/[C@H]1CCNC1)N(C)c1ccoc1

| conformer | shape | relative energy (kJ/mol) |
| --- | --- | --- |
| 1 | C1-S2-C3-O4 -174°; S2-C3-O4-C5 85°; C3-O4-C5-C6 -12°; C5-C6-C7-C8 122°; S2-C3-N12-C13 66° | 0.0 |
| 2 | C1-S2-C3-O4 -174°; S2-C3-O4-C5 86°; C3-O4-C5-C6 -10°; C5-C6-C7-C8 124°; S2-C3-N12-C13 63° | 0.2 |
| 3 | C1-S2-C3-O4 -172°; S2-C3-O4-C5 74°; C3-O4-C5-C6 169°; C5-C6-C7-C8 -125°; S2-C3-N12-C13 65° | 8.9 |
| 4 | C1-S2-C3-O4 77°; S2-C3-O4-C5 159°; C3-O4-C5-C6 5°; C5-C6-C7-C8 125°; S2-C3-N12-C13 103° | 9.5 |
| 5 | C1-S2-C3-O4 -54°; S2-C3-O4-C5 -70°; C3-O4-C5-C6 -170°; C5-C6-C7-C8 -124°; S2-C3-N12-C13 -8° | 14.1 |

## CS[C@H](O/C=C/[C@@H]1CCNC1)N(C)c1ccoc1

| conformer | shape | relative energy (kJ/mol) |
| --- | --- | --- |
| 1 | C1-S2-C3-O4 -63°; S2-C3-O4-C5 169°; C3-O4-C5-C6 -165°; C5-C6-C7-C8 -125°; S2-C3-N12-C13 58° | 0.0 |
| 2 | C1-S2-C3-O4 35°; S2-C3-O4-C5 74°; C3-O4-C5-C6 -3°; C5-C6-C7-C8 -124°; S2-C3-N12-C13 -67° | 3.3 |
| 3 | C1-S2-C3-O4 -180°; S2-C3-O4-C5 171°; C3-O4-C5-C6 152°; C5-C6-C7-C8 -122°; S2-C3-N12-C13 71° | 5.7 |
| 4 | C1-S2-C3-O4 -68°; S2-C3-O4-C5 170°; C3-O4-C5-C6 169°; C5-C6-C7-C8 -119°; S2-C3-N12-C13 -78° | 5.8 |